Calculated geometry and vibrations (isolated molecules, Å, at the energy minimum)

C[Si](C)(C)[C@@H]1C(=O)N[C@H]1O, C6H13NO2Si

23
C[Si](C)(C)[C@@H]1C(=O)N[C@H]1O
C 0.197 0.310 2.482
Si -0.112 -0.463 0.818
C 0.591 -2.188 0.717
C -1.937 -0.474 0.429
C 0.741 0.609 -0.480
C 0.025 1.936 -0.743
O -0.342 2.866 -0.075
N -0.139 1.636 -2.078
C 0.462 0.310 -1.980
O 1.544 0.081 -2.826
H -0.318 -0.237 3.273
H 1.261 0.324 2.722
H -0.162 1.340 2.485
H 1.662 -2.190 0.923
H 0.441 -2.621 -0.274
H 0.110 -2.845 1.443
H -2.481 -1.076 1.159
H -2.143 -0.893 -0.558
H -2.345 0.538 0.460
H 1.805 0.721 -0.264
H -0.792 2.015 -2.746
H -0.236 -0.503 -2.173
H 2.165 0.806 -2.712

Frequencies (harmonic, cm-1): 42, 78, 93, 120, 149, 164, 168, 174, 183, 206, 240, 279, 301, 367, 458, 493, 565, 593, 651, 682, 696, 709, 720, 761, 768, 828, 865, 873, 885, 918, 955, 1041, 1097, 1130, 1156, 1194, 1288, 1292, 1293, 1299, 1314, 1382, 1448, 1458, 1460, 1462, 1469, 1473, 1479, 1843, 3026, 3028, 3029, 3078, 3095, 3108, 3111, 3112, 3113, 3114, 3119, 3601, 3810
Zero-point energy: 489.9 kJ/mol
Entropy at 298.15 K (vibrations below 60 cm^-1 counted as 60): 471.2 J/(mol K)
Rotational constants (GHz): 1.453, 0.916, 0.709

C[Si](C)(C)C(=C=O)Cc1ccc(C#N)cc1, C13H15NOSi

31
C[Si](C)(C)C(=C=O)Cc1ccc(C#N)cc1
C 1.712 0.912 -0.292
Si 0.363 1.104 -1.567
C 0.523 2.753 -2.422
C 0.459 -0.306 -2.786
C -1.325 1.030 -0.767
C -1.988 2.159 -0.703
O -2.541 3.184 -0.670
C -1.933 -0.258 -0.228
C -1.092 -0.869 0.866
C -0.826 -0.150 2.033
C -0.029 -0.685 3.031
C 0.522 -1.960 2.867
C 1.354 -2.517 3.894
N 2.025 -2.965 4.725
C 0.262 -2.690 1.709
C -0.544 -2.141 0.719
H 2.692 0.975 -0.770
H 1.649 -0.050 0.219
H 1.653 1.696 0.463
H -0.243 2.886 -3.187
H 0.438 3.579 -1.714
H 1.498 2.834 -2.905
H -0.308 -0.220 -3.556
H 0.332 -1.268 -2.285
H 1.433 -0.321 -3.278
H -2.035 -0.980 -1.040
H -2.938 -0.067 0.152
H -1.235 0.845 2.149
H 0.176 -0.128 3.933
H 0.689 -3.675 1.589
H -0.744 -2.707 -0.181

Frequencies (harmonic, cm-1): 25, 33, 38, 53, 94, 107, 120, 149, 156, 160, 169, 182, 200, 203, 231, 248, 300, 324, 351, 407, 420, 481, 522, 548, 556, 571, 641, 652, 677, 680, 700, 706, 724, 750, 768, 778, 833, 855, 855, 864, 869, 870, 925, 975, 990, 1040, 1089, 1127, 1197, 1207, 1219, 1233, 1287, 1290, 1298, 1301, 1324, 1354, 1366, 1442, 1455, 1458, 1460, 1468, 1470, 1476, 1490, 1546, 1613, 1659, 2157, 2280, 3025, 3027, 3029, 3038, 3083, 3106, 3108, 3110, 3116, 3116, 3117, 3179, 3182, 3208, 3209
Zero-point energy: 638.3 kJ/mol
Entropy at 298.15 K (vibrations below 60 cm^-1 counted as 60): 573.8 J/(mol K)
Rotational constants (GHz): 0.872, 0.259, 0.240

CN(C)c1ccc(-c2ccccc2)s1, C12H13NS

27
CN(C)c1ccc(-c2ccccc2)s1
C -0.750 -3.164 -2.059
N -1.302 -2.856 -0.753
C -2.673 -3.286 -0.575
C -1.023 -1.596 -0.247
C -1.779 -0.827 0.603
C -1.117 0.371 0.986
C 0.119 0.530 0.425
C 1.064 1.636 0.577
C 0.616 2.896 0.992
C 1.507 3.946 1.158
C 2.863 3.768 0.896
C 3.317 2.525 0.471
C 2.428 1.468 0.318
S 0.489 -0.821 -0.599
H -0.924 -4.216 -2.272
H -1.198 -2.558 -2.856
H 0.325 -2.995 -2.059
H -2.926 -3.287 0.483
H -3.385 -2.642 -1.107
H -2.768 -4.302 -0.950
H -2.759 -1.107 0.954
H -1.546 1.090 1.669
H -0.439 3.055 1.169
H 1.140 4.911 1.480
H 3.555 4.589 1.020
H 4.367 2.373 0.266
H 2.799 0.499 0.011

Frequencies (harmonic, cm-1): 32, 51, 65, 95, 149, 202, 212, 240, 258, 272, 344, 390, 406, 410, 450, 497, 555, 568, 590, 626, 678, 702, 709, 750, 765, 780, 851, 871, 922, 942, 972, 985, 1001, 1016, 1050, 1078, 1085, 1102, 1125, 1163, 1172, 1173, 1203, 1230, 1258, 1301, 1315, 1357, 1358, 1385, 1448, 1469, 1480, 1495, 1500, 1505, 1517, 1526, 1557, 1596, 1624, 1650, 2980, 2985, 3093, 3094, 3134, 3139, 3174, 3181, 3191, 3198, 3207, 3209, 3235
Zero-point energy: 579.6 kJ/mol
Entropy at 298.15 K (vibrations below 60 cm^-1 counted as 60): 474.3 J/(mol K)
Rotational constants (GHz): 2.055, 0.298, 0.265